Computed positions (Å), molecules relaxed and distorted. Atoms in the order of the SMILES, hydrogens last

Fc1ccc([C@H]2CC[C@H]2c2ccc(F)cc2)cc1

Relaxed:
atom x y z
F1 -1.637 -3.303 -3.104
C2 -0.977 -2.248 -2.593
C3 -1.482 -0.980 -2.796
C4 -0.794 0.104 -2.256
C5 0.381 -0.074 -1.532
C6 1.138 1.081 -0.951
C7 0.492 2.480 -0.866
C8 1.160 2.668 0.512
C9 1.399 1.139 0.603
C10 0.431 0.361 1.445
C11 -0.900 0.747 1.619
C12 -1.785 -0.022 2.364
C13 -1.325 -1.190 2.943
F14 -2.175 -1.937 3.667
C15 -0.016 -1.608 2.804
C16 0.851 -0.823 2.052
C17 0.861 -1.375 -1.357
C18 0.189 -2.470 -1.880
H19 -2.393 -0.849 -3.361
H20 -1.184 1.101 -2.412
H21 2.107 1.162 -1.447
H22 -0.592 2.416 -0.779
H23 0.740 3.189 -1.651
H24 2.102 3.208 0.438
H25 0.561 3.111 1.303
H26 2.411 0.852 0.884
H27 -1.262 1.663 1.172
H28 -2.815 0.274 2.501
H29 0.311 -2.523 3.277
H30 1.882 -1.138 1.940
H31 1.773 -1.536 -0.797
H32 0.549 -3.479 -1.743

992.3 kJ/mol higher:
atom x y z
F1 -1.581 -3.186 -3.173
C2 -0.793 -2.234 -2.565
C3 -1.453 -1.028 -2.694
C4 -0.938 0.054 -2.280
C5 0.254 0.028 -1.537
C6 1.253 1.076 -0.941
C7 0.557 2.406 -0.716
C8 1.211 2.753 0.647
C9 1.502 0.983 0.636
C10 0.395 0.559 1.349
C11 -0.783 0.682 1.607
C12 -1.716 0.109 2.467
C13 -1.303 -1.207 2.929
F14 -2.091 -1.798 3.599
C15 0.002 -1.707 2.698
C16 0.812 -0.716 2.255
C17 0.832 -1.244 -1.475
C18 0.165 -2.388 -1.860
H19 -2.508 -0.893 -3.404
H20 -1.391 1.203 -2.327
H21 2.338 1.217 -1.341
H22 -0.603 2.348 -0.692
H23 0.752 3.316 -1.610
H24 2.069 3.224 0.323
H25 0.427 3.027 1.409
H26 2.338 0.798 1.132
H27 -1.221 1.745 1.102
H28 -2.675 0.407 2.558
H29 0.256 -2.580 3.436
H30 1.882 -1.079 1.996
H31 1.773 -1.513 -0.738
H32 0.650 -3.440 -1.742

C[S@@](=O)[C@@H](Cl)C[C@@H]1CO1

279.0 kJ/mol higher:
atom x y z
C1 0.691 1.183 -2.764
S2 0.012 1.555 -1.250
O3 -1.404 0.964 -1.445
C4 0.801 0.454 -0.154
Cl5 2.576 0.907 0.025
C6 0.282 0.250 1.204
C7 -1.018 -0.672 1.236
C8 -1.089 -1.701 2.289
O9 -0.594 -2.136 1.090
H10 0.255 1.622 -3.630
H11 0.483 -0.003 -2.812
H12 1.816 1.381 -2.719
H13 1.019 -0.518 -0.582
H14 0.859 -0.027 1.887
H15 -0.268 1.283 1.601
H16 -1.891 -0.554 0.552
H17 -0.553 -1.537 3.273
H18 -1.964 -1.981 2.483

Relaxed:
atom x y z
C1 0.753 1.059 -2.765
S2 -0.064 1.513 -1.233
O3 -1.443 0.979 -1.326
C4 0.861 0.362 -0.152
Cl5 2.500 1.040 0.014
C6 0.181 0.241 1.204
C7 -0.963 -0.734 1.165
C8 -1.177 -1.654 2.277
O9 -0.556 -2.105 1.070
H10 0.301 1.671 -3.541
H11 0.554 0.006 -2.954
H12 1.818 1.263 -2.692
H13 0.946 -0.608 -0.640
H14 0.923 -0.120 1.916
H15 -0.157 1.225 1.539
H16 -1.796 -0.476 0.527
H17 -0.518 -1.606 3.136
H18 -2.166 -2.054 2.457

O=[N+]([O-])c1ccc(/C=C\[C@@H](O)c2ccco2)cc1

51.8 kJ/mol higher:
atom x y z
O1 2.912 2.882 3.013
N2 2.001 2.324 3.648
O3 1.849 2.371 4.834
C4 1.048 1.515 2.866
C5 1.156 1.456 1.481
C6 0.254 0.731 0.751
C7 -0.787 -0.015 1.438
C8 -1.771 -0.796 0.675
C9 -1.528 -1.562 -0.389
C10 -0.255 -1.809 -1.130
O11 -0.242 -3.189 -1.453
C12 -0.141 -0.953 -2.310
C13 -0.941 0.080 -2.867
C14 -0.270 0.481 -4.086
C15 0.875 -0.260 -4.198
O16 0.915 -1.127 -3.126
C17 -0.848 0.107 2.787
C18 0.032 0.863 3.532
H19 1.933 2.025 1.012
H20 0.302 0.723 -0.322
H21 -2.776 -0.859 1.152
H22 -2.387 -2.120 -0.826
H23 0.601 -1.552 -0.489
H24 0.510 -3.310 -2.083
H25 -1.834 0.425 -2.465
H26 -0.572 1.249 -4.697
H27 1.688 -0.354 -4.863
H28 -1.690 -0.413 3.324
H29 -0.011 0.919 4.620

Relaxed:
atom x y z
O1 2.901 2.867 3.016
N2 2.010 2.305 3.635
O3 1.865 2.354 4.847
C4 1.043 1.513 2.867
C5 1.157 1.473 1.487
C6 0.240 0.722 0.764
C7 -0.777 0.013 1.414
C8 -1.760 -0.810 0.696
C9 -1.555 -1.562 -0.391
C10 -0.263 -1.776 -1.115
O11 -0.234 -3.154 -1.476
C12 -0.164 -0.908 -2.325
C13 -0.928 0.076 -2.861
C14 -0.256 0.501 -4.054
C15 0.859 -0.258 -4.149
O16 0.939 -1.123 -3.101
C17 -0.874 0.103 2.808
C18 0.036 0.844 3.545
H19 1.943 2.026 0.999
H20 0.295 0.719 -0.315
H21 -2.750 -0.834 1.136
H22 -2.380 -2.138 -0.793
H23 0.581 -1.556 -0.452
H24 0.524 -3.287 -2.052
H25 -1.853 0.447 -2.457
H26 -0.566 1.265 -4.745
H27 1.662 -0.308 -4.861
H28 -1.667 -0.426 3.319
H29 -0.024 0.912 4.620

FC(F)[C@@H](Br)c1ccccc1

781.8 kJ/mol higher:
atom x y z
F1 2.596 0.185 -1.114
C2 1.699 -1.180 -1.177
F3 2.428 -1.825 -2.353
C4 0.341 -1.125 -1.322
Br5 -0.493 -2.703 -1.403
C6 -0.194 -0.105 -0.121
C7 -0.696 1.090 -0.547
C8 -1.105 1.986 0.349
C9 -1.355 1.699 1.814
C10 -0.693 0.310 2.279
C11 -0.312 -0.668 1.233
H12 2.173 -1.686 -0.389
H13 0.137 -0.567 -2.321
H14 -0.813 1.569 -1.511
H15 -1.634 3.061 0.103
H16 -1.624 1.982 2.524
H17 -0.843 -0.124 3.126
H18 0.234 -1.666 1.623

Relaxed:
atom x y z
F1 2.442 0.126 -1.170
C2 1.888 -1.113 -1.209
F3 2.415 -1.745 -2.281
C4 0.386 -0.957 -1.366
Br5 -0.388 -2.743 -1.456
C6 -0.218 -0.144 -0.263
C7 -0.749 1.109 -0.554
C8 -1.272 1.905 0.460
C9 -1.262 1.452 1.773
C10 -0.733 0.199 2.069
C11 -0.217 -0.597 1.057
H12 2.174 -1.653 -0.307
H13 0.198 -0.504 -2.336
H14 -0.751 1.464 -1.576
H15 -1.684 2.875 0.223
H16 -1.667 2.069 2.562
H17 -0.730 -0.160 3.088
H18 0.168 -1.582 1.288

CC(=O)N/C=C/C=N\c1ccc(C)cc1

Relaxed:
atom x y z
C1 2.644 -3.958 2.540
C2 1.250 -3.424 2.739
O3 0.494 -3.842 3.587
N4 0.900 -2.391 1.893
C5 -0.323 -1.752 1.968
C6 -0.690 -0.739 1.168
C7 -1.998 -0.127 1.317
N8 -2.486 0.835 0.628
C9 -1.698 1.385 -0.408
C10 -0.879 2.486 -0.164
C11 -0.138 3.046 -1.198
C12 -0.202 2.540 -2.495
C13 0.570 3.174 -3.618
C14 -1.032 1.442 -2.726
C15 -1.776 0.871 -1.702
H16 2.645 -5.019 2.769
H17 3.015 -3.798 1.530
H18 3.312 -3.458 3.240
H19 1.560 -2.088 1.200
H20 -0.969 -2.148 2.740
H21 -0.023 -0.361 0.402
H22 -2.631 -0.533 2.104
H23 -0.826 2.893 0.836
H24 0.501 3.895 -0.991
H25 1.405 3.760 -3.239
H26 -0.067 3.841 -4.201
H27 0.963 2.420 -4.299
H28 -1.097 1.027 -3.724
H29 -2.422 0.025 -1.896

175.5 kJ/mol higher:
atom x y z
C1 2.726 -3.931 2.515
C2 1.245 -3.361 2.747
O3 0.442 -3.861 3.636
N4 0.837 -2.389 1.912
C5 -0.334 -1.806 1.948
C6 -0.700 -0.737 1.192
C7 -2.013 -0.120 1.346
N8 -2.442 0.891 0.639
C9 -1.697 1.372 -0.336
C10 -0.871 2.451 -0.127
C11 -0.129 3.033 -1.197
C12 -0.212 2.581 -2.518
C13 0.609 3.144 -3.586
C14 -0.999 1.440 -2.724
C15 -1.743 0.934 -1.721
H16 2.569 -5.004 2.785
H17 3.020 -3.838 1.487
H18 3.306 -3.426 3.295
H19 1.614 -2.063 1.219
H20 -0.965 -2.155 2.798
H21 -0.017 -0.384 0.382
H22 -2.597 -0.560 2.064
H23 -0.884 2.949 0.840
H24 0.513 3.931 -0.986
H25 1.417 3.719 -3.275
H26 -0.076 3.850 -4.177
H27 0.946 2.544 -4.337
H28 -1.136 0.982 -3.747
H29 -2.381 0.014 -1.775

NC(=O)/C=C\CC1CC1

33.5 kJ/mol higher:
atom x y z
N1 -3.202 -1.081 0.996
C2 -1.930 -0.629 0.798
O3 -1.563 0.444 1.245
C4 -1.043 -1.462 0.023
C5 0.230 -1.451 -0.194
C6 1.162 -0.427 0.372
C7 1.624 0.536 -0.698
C8 2.027 1.924 -0.295
C9 0.739 1.698 -1.043
H10 -3.463 -2.021 0.769
H11 -3.787 -0.553 1.617
H12 -1.623 -2.350 -0.519
H13 0.687 -2.198 -0.836
H14 0.673 0.130 1.166
H15 2.030 -0.942 0.793
H16 2.179 0.094 -1.516
H17 1.956 2.173 0.754
H18 2.845 2.391 -0.820
H19 0.695 2.018 -2.073
H20 -0.182 1.785 -0.485

Relaxed:
atom x y z
N1 -3.202 -1.081 0.996
C2 -1.930 -0.629 0.798
O3 -1.563 0.444 1.245
C4 -1.095 -1.542 -0.026
C5 0.230 -1.451 -0.194
C6 1.162 -0.427 0.372
C7 1.624 0.536 -0.698
C8 2.027 1.924 -0.295
C9 0.739 1.698 -1.043
H10 -3.463 -2.021 0.769
H11 -3.787 -0.553 1.617
H12 -1.623 -2.350 -0.519
H13 0.687 -2.198 -0.836
H14 0.673 0.130 1.166
H15 2.030 -0.942 0.793
H16 2.179 0.094 -1.516
H17 1.956 2.173 0.754
H18 2.845 2.391 -0.820
H19 0.695 2.018 -2.073
H20 -0.182 1.785 -0.485